## Proton affinities (calculated, isolated molecules, 298.15 K, machine-learned potential, ±0.5 kcal/mol)

### CCNc1cccc(C(C)C)c1

ion formed	atom	proton affinity (kcal/mol)
CC[NH2+]c1cccc(C(C)C)c1	N	223.4

### CC(C=O)OC(F)(F)F

ion formed	atom	proton affinity (kcal/mol)
CC(C=[OH+])OC(F)(F)F	O	181.8

### C=CC=C(SC)C(=O)S

ion formed	atom	proton affinity (kcal/mol)
C=CC=C(SC)C(=[OH+])S	O	207.3
C=CC=C([SH+]C)C(=O)S	S	201.2
C=CC=C(SC)C(=O)[SH2+]	S	190.0